**Tautomeric equilibria, calculated (gas phase, 298.15 K, ±1.9 kJ/mol)**

tautomer A	tautomer B	ΔH (A to B) (kJ/mol)	ΔG (A to B) (kJ/mol)	B at equilibrium (%)
CNc1cccc(NO)n1	CNc1cccc(=NO)[nH]1	31	31	<1
CNc1cccc(NO)n1	CN=c1cccc(NO)[nH]1	74	74	<1
C=Cc1cccc(NCC(C)=O)c1	C=Cc1cccc(N=CC(C)O)c1	34	37	<1
C=Cc1cccc(NCC(C)=O)c1	C=Cc1cccc(NC=C(C)O)c1	30	33	<1
C=Cc1cccc(NCC(C)=O)c1	C=Cc1cccc(NCC(=C)O)c1	47	53	<1
O=C(O)c1ncccc1S	O=C(O)C1=NC=CCC1=S	149	146	<1
O=C(O)c1ncccc1S	O=C(O)C1N=CC=CC1=S	139	136	<1